Calculated reaction thermochemistry (gas phase, 298.15 K, ±3 kJ/mol)

reaction: type, ΔH (kJ/mol), Gibbs energy of reaction (kJ/mol)
CP(C)C1C=CNC(Cl)C1 ⇌ CP(C)C1C=CNC=C1 + Cl (hydrogen chloride): reverse of the addition of hydrogen chloride to the C=C bond, 51.4, 6.5
CP(C)C1C=CNC(Br)C1Br ⇌ CP(C)C1C=CNC=C1 + BrBr (bromine): reverse of the addition of bromine to the C=C bond, 106.8, 58.5
CP(C)C1(Cl)C=CNC=C1 + Cl (hydrogen chloride) ⇌ CP(C)C1C=CNC=C1 + ClCl (chlorine): reverse of the chlorination of a saturated carbon, 141.8, 141.3
CP(C)C1C=CNCC1 ⇌ CP(C)C1C=CNC=C1 + [H][H] (hydrogen): reverse of the hydrogenation of the C=C bond, 91.3, 54.4
CP(CCl)C1C=CNC=C1 + Cl (hydrogen chloride) ⇌ CP(C)C1C=CNC=C1 + ClCl (chlorine): reverse of the chlorination of a saturated carbon, 111.3, 108.4
CP(C)C1C=CNCC1Cl ⇌ CP(C)C1C=CNC=C1 + Cl (hydrogen chloride): reverse of the addition of hydrogen chloride to the C=C bond, 33.9, -11.3
CP(C)C1C=CNC(O)C1 ⇌ CP(C)C1C=CNC=C1 + O (water): reverse of the addition of water to the C=C bond, 42.6, -6.2
CP(C)C1C=CNC(Br)C1 ⇌ CP(C)C1C=CNC=C1 + Br (hydrogen bromide): reverse of the addition of hydrogen bromide to the C=C bond, 61.4, 16.4
COC=O (methyl formate) + Cc1cocc1CN ⇌ COC(=O)c1cocc1CN + C (methane): reverse of the exchange of groups with methane, -46.3, -35.0
COC(=O)c1coc(Cl)c1CN + Cl (hydrogen chloride) ⇌ COC(=O)c1cocc1CN + ClCl (chlorine): reverse of the chlorination of the aromatic ring, 111.2, 109.6
COC(=O)c1c(CN)coc1[N+](=O)[O-] + O (water) ⇌ COC(=O)c1cocc1CN + O[N+](=O)[O-] (nitric acid): reverse of the nitration of the aromatic ring with nitric acid, 80.1, 74.7
CO (methanol) + NCc1cocc1C(=O)O ⇌ COC(=O)c1cocc1CN + O (water): reverse of the hydrolysis of the C(=O)-O bond, -17.6, -15.9
COC(=O)c1coc([N+](=O)[O-])c1CN + O (water) ⇌ COC(=O)c1cocc1CN + O[N+](=O)[O-] (nitric acid): reverse of the nitration of the aromatic ring with nitric acid, 99.3, 94.4
COC(=O)c1cocc1C(N)Cl + Cl (hydrogen chloride) ⇌ COC(=O)c1cocc1CN + ClCl (chlorine): reverse of the chlorination of a saturated carbon, 139.6, 135.5
COC(=O)c1c(CN)coc1Cl + Cl (hydrogen chloride) ⇌ COC(=O)c1cocc1CN + ClCl (chlorine): reverse of the chlorination of the aromatic ring, 105.3, 102.5
NCc1cocc1C(=O)OCCl + Cl (hydrogen chloride) ⇌ COC(=O)c1cocc1CN + ClCl (chlorine): reverse of the chlorination of a saturated carbon, 118.1, 114.5
NC(Br)Cc1ccccc1 + Br (hydrogen bromide) ⇌ BrC(Br)Cc1ccccc1 + N (ammonia): reverse of the exchange of bromine for amino, 20.2, 16.5
Clc1ccccc1CC(Br)Br + Cl (hydrogen chloride) ⇌ BrC(Br)Cc1ccccc1 + ClCl (chlorine): reverse of the chlorination of the aromatic ring, 126.1, 122.0
O=[N+]([O-])c1ccccc1CC(Br)Br + O (water) ⇌ BrC(Br)Cc1ccccc1 + O[N+](=O)[O-] (nitric acid): reverse of the nitration of the aromatic ring with nitric acid, 118.0, 109.1
ClC(Br)(Br)Cc1ccccc1 + Cl (hydrogen chloride) ⇌ BrC(Br)Cc1ccccc1 + ClCl (chlorine): reverse of the chlorination of a saturated carbon, 96.1, 91.3
ClC(Br)Cc1ccccc1 + Br (hydrogen bromide) ⇌ BrC(Br)Cc1ccccc1 + Cl (hydrogen chloride): reverse of the exchange of bromine for chlorine, -6.9, -6.3
CC(Br)Br + Cc1ccccc1 (toluene) ⇌ BrC(Br)Cc1ccccc1 + C (methane): reverse of the exchange of groups with methane, -11.6, 0.8
BrCBr + CCc1ccccc1 (ethylbenzene) ⇌ BrC(Br)Cc1ccccc1 + C (methane): reverse of the exchange of groups with methane, -28.3, -18.6
Clc1cccc(CC(Br)Br)c1 + Cl (hydrogen chloride) ⇌ BrC(Br)Cc1ccccc1 + ClCl (chlorine): reverse of the chlorination of the aromatic ring, 122.3, 119.1